## Computed conformers of O=CN1C[C@@H](c2ccccc2)CC1=O (gas phase, atoms numbered as in the SMILES, hydrogens last, machine-learned potential, ±0.4 kJ/mol)

conformer: shape | ΔE (kJ/mol)
1: O1-C2-N3-C4 1°; C4-C5-C6-C7 63° | 0.0
2: O1-C2-N3-C4 -1°; C4-C5-C6-C7 -148° | 2.5
3: O1-C2-N3-C4 1°; C4-C5-C6-C7 150° | 3.0
4: O1-C2-N3-C4 -177°; C4-C5-C6-C7 61° | 32.6